## Calculated tautomeric equilibria (isolated molecules, 298.15 K, from a machine-learned potential, ±3 kJ/mol)

{"tautomer_a": "CC(=O)NC1CN(OC(C)=O)CCO1", "tautomer_b": "C=C(O)NC1CN(OC(C)=O)CCO1", "delta_h_a_to_b_kj_per_mol": 104, "delta_g_a_to_b_kj_per_mol": 109}
{"tautomer_a": "CC(=O)NC1CN(OC(C)=O)CCO1", "tautomer_b": "CC(=O)ON1CCOC(N=C(C)O)C1", "delta_h_a_to_b_kj_per_mol": 45, "delta_g_a_to_b_kj_per_mol": 52}
{"tautomer_a": "CC(=O)NC1CN(OC(C)=O)CCO1", "tautomer_b": "C=C(O)NC1CN(OC(=C)O)CCO1", "delta_h_a_to_b_kj_per_mol": 195, "delta_g_a_to_b_kj_per_mol": 204}
{"tautomer_a": "CC(=O)NC1CN(OC(C)=O)CCO1", "tautomer_b": "C=C(O)ON1CCOC(NC(C)=O)C1", "delta_h_a_to_b_kj_per_mol": 103, "delta_g_a_to_b_kj_per_mol": 107}
{"tautomer_a": "CS(=O)(=O)C1CC(Br)CCC1=O", "tautomer_b": "CS(=O)(=O)C1CC(Br)CC=C1O", "delta_h_a_to_b_kj_per_mol": 30, "delta_g_a_to_b_kj_per_mol": 31}
{"tautomer_a": "CS(=O)(=O)C1CC(Br)CCC1=O", "tautomer_b": "CS(=O)(=O)C1=C(O)CCC(Br)C1", "delta_h_a_to_b_kj_per_mol": 5, "delta_g_a_to_b_kj_per_mol": 8}
{"tautomer_a": "CC1CC(=O)N(c2ccccc2)C1", "tautomer_b": "CC1C=C(O)N(c2ccccc2)C1", "delta_h_a_to_b_kj_per_mol": 120, "delta_g_a_to_b_kj_per_mol": 119}